Computed conformers (isolated molecules, atoms numbered as in the SMILES, hydrogens last, ±0.4 kJ/mol)

**COC/C=C(/O)Cc1ccc(C#N)cc1**

{"conformer": "1", "shape": "C1-O2-C3-C4 -176°; O2-C3-C4-C5 -90°; C4-C5-O6-H22 -3°; C4-C5-C7-C8 108°; C5-C7-C8-C9 -61°", "relative_energy_kj_per_mol": 0.00}
{"conformer": "2", "shape": "C1-O2-C3-C4 64°; O2-C3-C4-C5 70°; C4-C5-O6-H22 2°; C4-C5-C7-C8 -109°; C5-C7-C8-C9 92°", "relative_energy_kj_per_mol": 0.56}
{"conformer": "3", "shape": "C1-O2-C3-C4 72°; O2-C3-C4-C5 -118°; C4-C5-O6-H22 -3°; C4-C5-C7-C8 95°; C5-C7-C8-C9 57°", "relative_energy_kj_per_mol": 3.94}
{"conformer": "4", "shape": "C1-O2-C3-C4 -71°; O2-C3-C4-C5 117°; C4-C5-O6-H22 -3°; C4-C5-C7-C8 104°; C5-C7-C8-C9 82°", "relative_energy_kj_per_mol": 4.14}
{"conformer": "5", "shape": "C1-O2-C3-C4 174°; O2-C3-C4-C5 110°; C4-C5-O6-H22 -2°; C4-C5-C7-C8 99°; C5-C7-C8-C9 68°", "relative_energy_kj_per_mol": 5.44}

**COC/C=C(\O)Cc1ccc(C#N)cc1**

{"conformer": "1", "shape": "C1-O2-C3-C4 71°; O2-C3-C4-C5 34°; C4-C5-O6-H22 -9°; C4-C5-C7-C8 105°; C5-C7-C8-C9 75°; hydrogen bond O6-H···O2 1.85 Å", "relative_energy_kj_per_mol": 0.00}
{"conformer": "2", "shape": "C1-O2-C3-C4 72°; O2-C3-C4-C5 35°; C4-C5-O6-H22 -8°; C4-C5-C7-C8 -4°; C5-C7-C8-C9 90°; hydrogen bond O6-H···O2 1.85 Å", "relative_energy_kj_per_mol": 0.60}
{"conformer": "3", "shape": "C1-O2-C3-C4 -180°; O2-C3-C4-C5 0°; C4-C5-O6-H22 0°; C4-C5-C7-C8 0°; C5-C7-C8-C9 89°; hydrogen bond O6-H···O2 1.80 Å", "relative_energy_kj_per_mol": 1.49}
{"conformer": "4", "shape": "C1-O2-C3-C4 -72°; O2-C3-C4-C5 -34°; C4-C5-O6-H22 7°; C4-C5-C7-C8 110°; C5-C7-C8-C9 -101°; hydrogen bond O6-H···O2 1.85 Å", "relative_energy_kj_per_mol": 1.97}
{"conformer": "5", "shape": "C1-O2-C3-C4 178°; O2-C3-C4-C5 -9°; C4-C5-O6-H22 1°; C4-C5-C7-C8 111°; C5-C7-C8-C9 -97°; hydrogen bond O6-H···O2 1.80 Å", "relative_energy_kj_per_mol": 2.51}

**C[P@@](CF)[C@@H]1CCC[C@@](S)(/N=C\c2cnccn2)NC1**

{"conformer": "1", "shape": "C1-P2-C3-F4 172°; C1-P2-C5-C6 -54°; C8-C9-S10-H33 32°; C8-C9-N11-C12 -167°; N11-C12-C13-C14 148°; hydrogen bond N19-H···N18 2.06 Å", "relative_energy_kj_per_mol": 0.00}
{"conformer": "2", "shape": "C1-P2-C3-F4 53°; C1-P2-C5-C6 -163°; C8-C9-S10-H33 -53°; C8-C9-N11-C12 -169°; N11-C12-C13-C14 142°; hydrogen bond N19-H···N18 2.03 Å", "relative_energy_kj_per_mol": 4.63}
{"conformer": "3", "shape": "C1-P2-C3-F4 -170°; C1-P2-C5-C6 -160°; C8-C9-S10-H33 -73°; C8-C9-N11-C12 107°; N11-C12-C13-C14 88°", "relative_energy_kj_per_mol": 7.55}
{"conformer": "4", "shape": "C1-P2-C3-F4 51°; C1-P2-C5-C6 -178°; C8-C9-S10-H33 79°; C8-C9-N11-C12 91°; N11-C12-C13-C14 117°", "relative_energy_kj_per_mol": 7.95}
{"conformer": "5", "shape": "C1-P2-C3-F4 54°; C1-P2-C5-C6 -162°; C8-C9-S10-H33 -54°; C8-C9-N11-C12 -167°; N11-C12-C13-C14 126°; hydrogen bond N19-H···N18 2.12 Å", "relative_energy_kj_per_mol": 12.71}

**C[P@@](CF)[C@H]1CCC[C@@](S)(/N=C/c2cnccn2)NC1**

{"conformer": "1", "shape": "C1-P2-C3-F4 53°; C1-P2-C5-C6 63°; C8-C9-S10-H33 -75°; C8-C9-N11-C12 -99°; N11-C12-C13-C14 0°", "relative_energy_kj_per_mol": 0.00}
{"conformer": "2", "shape": "C1-P2-C3-F4 47°; C1-P2-C5-C6 -179°; C8-C9-S10-H33 -75°; C8-C9-N11-C12 -96°; N11-C12-C13-C14 1°", "relative_energy_kj_per_mol": 3.13}
{"conformer": "3", "shape": "C1-P2-C3-F4 53°; C1-P2-C5-C6 -22°; C8-C9-S10-H33 41°; C8-C9-N11-C12 -121°; N11-C12-C13-C14 -1°", "relative_energy_kj_per_mol": 8.33}
{"conformer": "4", "shape": "C1-P2-C3-F4 46°; C1-P2-C5-C6 -159°; C8-C9-S10-H33 39°; C8-C9-N11-C12 -126°; N11-C12-C13-C14 9°", "relative_energy_kj_per_mol": 8.94}
{"conformer": "5", "shape": "C1-P2-C3-F4 -82°; C1-P2-C5-C6 171°; C8-C9-S10-H33 75°; C8-C9-N11-C12 -18°; N11-C12-C13-C14 5°", "relative_energy_kj_per_mol": 16.68}

**CC/C=C/C=C/Oc1ccccc1**

{"conformer": "1", "shape": "C1-C2-C3-C4 120°; C3-C4-C5-C6 -179°; C5-C6-O7-C8 152°; C6-O7-C8-C9 155°", "relative_energy_kj_per_mol": 0.00}
{"conformer": "2", "shape": "C1-C2-C3-C4 1°; C3-C4-C5-C6 -179°; C5-C6-O7-C8 151°; C6-O7-C8-C9 -27°", "relative_energy_kj_per_mol": 0.62}
{"conformer": "3", "shape": "C1-C2-C3-C4 -116°; C3-C4-C5-C6 -178°; C5-C6-O7-C8 -1°; C6-O7-C8-C9 99°", "relative_energy_kj_per_mol": 3.03}
{"conformer": "4", "shape": "C1-C2-C3-C4 121°; C3-C4-C5-C6 -179°; C5-C6-O7-C8 -3°; C6-O7-C8-C9 101°", "relative_energy_kj_per_mol": 3.05}
{"conformer": "5", "shape": "C1-C2-C3-C4 -1°; C3-C4-C5-C6 179°; C5-C6-O7-C8 5°; C6-O7-C8-C9 76°", "relative_energy_kj_per_mol": 3.98}

**CC/C=C/C=C\Oc1ccccc1**

{"conformer": "1", "shape": "C1-C2-C3-C4 119°; C3-C4-C5-C6 179°; C5-C6-O7-C8 150°; C6-O7-C8-C9 -27°", "relative_energy_kj_per_mol": 0.00}
{"conformer": "2", "shape": "C1-C2-C3-C4 0°; C3-C4-C5-C6 179°; C5-C6-O7-C8 148°; C6-O7-C8-C9 -29°", "relative_energy_kj_per_mol": 0.43}
{"conformer": "3", "shape": "C1-C2-C3-C4 -2°; C3-C4-C5-C6 177°; C5-C6-O7-C8 152°; C6-O7-C8-C9 153°", "relative_energy_kj_per_mol": 0.43}